A relaxed molecule, calculated positions (Å). Atoms in the order of the SMILES, hydrogens last

22
C10H9NS2
C 0.854 0.926 2.932
C 1.240 1.903 2.115
C 2.315 1.779 1.076
C 3.030 0.505 1.149
N 3.545 -0.529 1.197
S 1.641 2.016 -0.613
C 0.644 0.586 -0.739
C -0.622 0.655 -1.177
C -1.449 -0.506 -1.456
C -1.102 -1.834 -1.547
C -2.209 -2.677 -1.810
C -3.383 -1.982 -1.922
S -3.141 -0.305 -1.707
H 1.328 -0.046 2.919
H 0.052 1.086 3.637
H 0.750 2.868 2.129
H 3.040 2.587 1.176
H 1.126 -0.361 -0.528
H -1.067 1.630 -1.342
H -0.087 -2.188 -1.447
H -2.142 -3.747 -1.920
H -4.367 -2.368 -2.123

Bonds of each atom but hydrogen, with their lengths:
C1: C2 1.331, H14 1.081, H15 1.080
C2: C1 1.331, C3 1.500, H16 1.082
C3: C2 1.500, C4 1.463, S6 1.834, H17 1.090
C4: C3 1.463, N5 1.156
N5: C4 1.156
S6: C3 1.834, C7 1.748
C7: S6 1.748, C8 1.341, H18 1.083
C8: C7 1.341, C9 1.452, H19 1.084
C9: C8 1.452, C10 1.376, S13 1.722
C10: C9 1.376, C11 1.416, H20 1.080
C11: C10 1.416, C12 1.369, H21 1.078
C12: C11 1.369, S13 1.708, H22 1.076
S13: C9 1.722, C12 1.708

Double bonds: C1=C2, C7=C8
Triple bond: C4#N5
Aromatic bonds: C9:C10, C9:S13, C10:C11, C11:C12, C12:S13

SMILES: C=C[C@@H](C#N)S/C=C/c1cccs1